# Bond lengths and angles of Cc1csnc1O[C@H](CC(C)(C)C)Sc1cc[nH]n1, calculated (gas phase, atoms numbered as in the SMILES, hydrogens last)

| bond | length (Å) |
| --- | --- |
| C1-C2 | 1.492 |
| C2:C3 | 1.362 |
| C3:S4 | 1.709 |
| S4:N5 | 1.653 |
| N5:C6 | 1.309 |
| C6-O7 | 1.345 |
| O7-C8 | 1.427 |
| C8-C9 | 1.517 |
| C9-C10 | 1.537 |
| C10-C11 | 1.528 |
| C10-C12 | 1.528 |
| C10-C13 | 1.528 |
| C8-S14 | 1.824 |
| S14-C15 | 1.751 |
| C15:C16 | 1.412 |
| C16:C17 | 1.373 |
| C17:N18 | 1.353 |
| N18:N19 | 1.340 |
| C6:C2 | 1.430 |
| N19:C15 | 1.335 |

| angle | value (degrees) |
| --- | --- |
| C1-C2-C3 | 128.4 |
| C1-C2-C6 | 123.2 |
| C3-C2-C6 | 108.3 |
| C2-C3-S4 | 110.1 |
| C3-S4-N5 | 95.0 |
| S4-N5-C6 | 108.4 |
| N5-C6-O7 | 123.5 |
| N5-C6-C2 | 118.1 |
| O7-C6-C2 | 118.4 |
| C6-O7-C8 | 117.9 |
| O7-C8-C9 | 108.6 |
| O7-C8-S14 | 109.6 |
| C9-C8-S14 | 108.1 |
| C8-C9-C10 | 116.1 |